Calculated positions (Å) and forces (meV/Å, ±9), distorted molecules. Atoms in the order of the SMILES, hydrogens last

**CC(=O)CC[C@](N)(C#N)[Si](C)(C)C**

Energy above the relaxed shape: 8629 meV

| atom | x (Å) | y (Å) | z (Å) | Fx (meV/Å) | Fy (meV/Å) | Fz (meV/Å) |
| --- | --- | --- | --- | --- | --- | --- |
| C1 | 4.151 | 0.322 | 2.218 | 2160 | -323 | -3602 |
| C2 | 2.741 | 0.477 | 1.783 | -2778 | 7651 | 1882 |
| O3 | 2.160 | 1.528 | 2.287 | 1458 | -3572 | -1397 |
| C4 | 1.915 | -0.354 | 0.799 | 4055 | 1008 | 1635 |
| C5 | 0.566 | 0.137 | 0.587 | 1667 | 6572 | 1730 |
| C6 | -0.103 | -0.588 | -0.489 | -1343 | 4511 | -2044 |
| N7 | -0.277 | -1.805 | -0.024 | 173 | -11286 | 82 |
| C8 | 0.736 | -0.509 | -1.725 | -10349 | 696 | 17773 |
| N9 | 1.219 | -0.532 | -2.645 | 9643 | -430 | -17869 |
| Si10 | -1.941 | 0.111 | -0.756 | 2832 | 3389 | -2713 |
| C11 | -2.774 | 0.354 | 0.738 | -3464 | 1213 | 8943 |
| C12 | -2.797 | -0.986 | -1.873 | -899 | 2502 | -3349 |
| C13 | -1.702 | 1.950 | -1.646 | 2268 | -2093 | 9988 |
| H14 | 4.667 | 0.901 | 2.989 | -1062 | 469 | -403 |
| H15 | 4.106 | -0.643 | 2.518 | 559 | -3450 | 1607 |
| H16 | 4.896 | 0.168 | 1.295 | -1615 | 724 | 1670 |
| H17 | 2.556 | -0.338 | -0.041 | 522 | -382 | -1436 |
| H18 | 2.157 | -1.227 | 1.335 | -945 | -2435 | 32 |
| H19 | 0.734 | 1.367 | 0.240 | -412 | -3321 | 735 |
| H20 | 0.284 | 0.357 | 1.678 | -1369 | -871 | -1822 |
| H21 | 0.632 | -2.476 | -0.083 | -2099 | 2317 | 666 |
| H22 | -0.881 | -2.495 | -0.616 | 820 | 2047 | 1108 |
| H23 | -2.741 | -0.609 | 1.550 | -185 | 2229 | -2485 |
| H24 | -2.260 | 1.243 | 1.664 | -1371 | -2413 | -3263 |
| H25 | -4.032 | 0.689 | 0.751 | 3837 | -1017 | -398 |
| H26 | -2.918 | -1.950 | -1.548 | -1364 | -2233 | 1051 |
| H27 | -3.717 | -0.394 | -2.365 | 1740 | -1839 | 1297 |
| H28 | -2.092 | -1.155 | -2.701 | -118 | 387 | -187 |
| H29 | -1.071 | 2.667 | -0.788 | -1541 | -2147 | -2363 |
| H30 | -1.145 | 1.838 | -2.404 | 4041 | -491 | -5840 |
| H31 | -2.523 | 2.450 | -1.764 | -4857 | 2586 | -1030 |

**C=C[C@H](Cl)C[C@H](C=C)C(C)=O**

Energy above the relaxed shape: 428 meV

| atom | x (Å) | y (Å) | z (Å) | Fx (meV/Å) | Fy (meV/Å) | Fz (meV/Å) |
| --- | --- | --- | --- | --- | --- | --- |
| C1 | 2.035 | -3.168 | 1.171 | -809 | 29 | -2228 |
| C2 | 1.365 | -2.760 | 0.050 | 386 | 128 | 1998 |
| C3 | 0.237 | -1.754 | 0.107 | 317 | -44 | 755 |
| Cl4 | -1.259 | -2.529 | -0.606 | 347 | 289 | 163 |
| C5 | 0.578 | -0.450 | -0.626 | 1362 | -1150 | -791 |
| C6 | -0.496 | 0.579 | -0.649 | -22 | 509 | 2020 |
| C7 | -0.088 | 1.737 | -1.466 | 571 | 1780 | -312 |
| C8 | 0.352 | 2.923 | -0.974 | 1 | -340 | -2494 |
| C9 | -0.852 | 1.029 | 0.817 | -617 | 330 | -1590 |
| C10 | -2.263 | 1.658 | 0.928 | 619 | -2990 | 1632 |
| O11 | -0.075 | 0.897 | 1.731 | -345 | 94 | 88 |
| H12 | 1.683 | -2.862 | 2.130 | 84 | 167 | 569 |
| H13 | 2.862 | -3.874 | 1.071 | -282 | 312 | 220 |
| H14 | 1.667 | -3.118 | -0.909 | 98 | -86 | -560 |
| H15 | 0.002 | -1.519 | 1.173 | 43 | -326 | -884 |
| H16 | 1.484 | -0.020 | -0.159 | -440 | -264 | 12 |
| H17 | 0.893 | -0.711 | -1.667 | -337 | 177 | 619 |
| H18 | -1.397 | 0.171 | -1.025 | -984 | -530 | -629 |
| H19 | -0.104 | 1.607 | -2.560 | -45 | 13 | 586 |
| H20 | 0.673 | 3.710 | -1.703 | -344 | -792 | 881 |
| H21 | 0.446 | 3.146 | 0.054 | -9 | 96 | 943 |
| H22 | -2.310 | 2.124 | 1.882 | -220 | 479 | 760 |
| H23 | -2.484 | 2.328 | 0.174 | -258 | 1245 | -1669 |
| H24 | -3.025 | 0.819 | 0.917 | 885 | 870 | -88 |